## Enthalpies of isomers (computed, gas phase, 298.15 K)

### C11H19NO2 (±0.2 kcal/mol)

{"isomer": "CC(C)(C)[C@@H]1CCC(=O)[C@H](C(N)=O)C1", "enthalpy_above_the_lowest_of_these_kcal_per_mol": 0.0}
{"isomer": "CC(C)(C)[C@@H]1CCC(=O)[C@@H](C(N)=O)C1", "enthalpy_above_the_lowest_of_these_kcal_per_mol": 0.0}

### C10H12O2 (±0.2 kcal/mol)

{"isomer": "C=C(/C=C\\c1ccco1)COC", "enthalpy_above_the_lowest_of_these_kcal_per_mol": 5.9}
{"isomer": "C=C(/C=C/c1ccco1)COC", "enthalpy_above_the_lowest_of_these_kcal_per_mol": 0.0}

### C6H12N2O4 (±0.5 kcal/mol)

{"isomer": "COC(=O)N(O)[C@@H]1C[C@]1(C)NO", "enthalpy_above_the_lowest_of_these_kcal_per_mol": 95.7}
{"isomer": "COCN[C@@H](NC(C)=O)C(=O)O", "enthalpy_above_the_lowest_of_these_kcal_per_mol": 0.0}